**Electron affinities of radicals, calculated (gas phase, 298.15 K, machine-learned potential, ±1.9 kJ/mol)**

radical: anion, electron affinity (kJ/mol)
- [CH2]C(=O)CC(C)Cl: [CH2-]C(=O)CC(C)Cl, 214
- COC(=O)C(=O)[CH]S: COC(=O)C(=O)[CH-]S, 212
- COC(=O)C(=O)C[S]: COC(=O)C(=O)C[S-], 272